## Effects of one substituent, calculated (isolated molecules, 298.15 K, from a machine-learned potential, ±0.6 kcal/mol)

### Addition of bromine to the C=C bond with BrBr

substituent,molecule,product,reaction enthalpy (kcal/mol)
formyl,O=CC1=CC1c1cccs1,O=CC1(Br)C(Br)C1c1cccs1,-47.5
H,C1=CC1c1cccs1,BrC1C(Br)C1c1cccs1,-47.2
chloromethyl,ClCC1=CC1c1cccs1,ClCC1(Br)C(Br)C1c1cccs1,-46.4
2-hydroxyethyl,OCCC1=CC1c1cccs1,OCCC1(Br)C(Br)C1c1cccs1,-44.6
cyano,N#CC1=CC1c1cccs1,N#CC1(Br)C(Br)C1c1cccs1,-42.5
4-nitrophenyl,O=[N+]([O-])c1ccc(C2=CC2c2cccs2)cc1,O=[N+]([O-])c1ccc(C2(Br)C(Br)C2c2cccs2)cc1,-41.3

### Bond dissociation enthalpy

substituent,molecule,product,bond dissociation enthalpy (kcal/mol)
silyl,CP(C)(=O)c1cccc([SiH3])c1,C[P](C)=O + [SiH3]c1c[c]ccc1,97.0
bromo,CP(C)(=O)c1cccc(Br)c1,C[P](C)=O + Brc1c[c]ccc1,97.0
chloro,CP(C)(=O)c1cccc(Cl)c1,C[P](C)=O + Clc1c[c]ccc1,97.0
2-hydroxyethyl,CP(C)(=O)c1cccc(CCO)c1,C[P](C)=O + OCCc1c[c]ccc1,97.2
methyl,Cc1cccc(P(C)(C)=O)c1,Cc1c[c]ccc1 + C[P](C)=O,97.2
chloromethyl,CP(C)(=O)c1cccc(CCl)c1,C[P](C)=O + ClCc1c[c]ccc1,97.2
cyano,CP(C)(=O)c1cccc(C#N)c1,C[P](C)=O + N#Cc1c[c]ccc1,97.2
propynyl,CC#Cc1cccc(P(C)(C)=O)c1,CC#Cc1c[c]ccc1 + C[P](C)=O,97.3
phenyl,CP(C)(=O)c1cccc(-c2ccccc2)c1,C[P](C)=O + [c]1cccc(-c2ccccc2)c1,97.3
vinyl,C=Cc1cccc(P(C)(C)=O)c1,C=Cc1c[c]ccc1 + C[P](C)=O,97.3
4-fluorophenyl,CP(C)(=O)c1cccc(-c2ccc(F)cc2)c1,C[P](C)=O + Fc1ccc(-c2c[c]ccc2)cc1,97.4
isopropenyl,C=C(C)c1cccc(P(C)(C)=O)c1,C=C(C)c1c[c]ccc1 + C[P](C)=O,97.4
propargyl,C#CCc1cccc(P(C)(C)=O)c1,C#CCc1c[c]ccc1 + C[P](C)=O,97.4
isopropyl,CC(C)c1cccc(P(C)(C)=O)c1,CC(C)c1c[c]ccc1 + C[P](C)=O,97.4
nitro,CP(C)(=O)c1cccc([N+](=O)[O-])c1,C[P](C)=O + O=[N+]([O-])c1c[c]ccc1,97.5
fluoromethyl,CP(C)(=O)c1cccc(CF)c1,C[P](C)=O + FCc1c[c]ccc1,97.5
cyclobutyl,CP(C)(=O)c1cccc(C2CCC2)c1,C[P](C)=O + [c]1cccc(C2CCC2)c1,97.5
cyanomethyl,CP(C)(=O)c1cccc(CC#N)c1,C[P](C)=O + N#CCc1c[c]ccc1,97.7
dihydroxyboryl,CP(C)(=O)c1cccc(B(O)O)c1,C[P](C)=O + OB(O)c1c[c]ccc1,97.8
dimethylamino,CN(C)c1cccc(P(C)(C)=O)c1,CN(C)c1c[c]ccc1 + C[P](C)=O,97.9

substituent,molecule,product,bond dissociation enthalpy (kcal/mol)
dimethylamino,CN(C)c1nc(Br)c[nH]1,CN(C)c1nc(Br)[c][nH]1 + [H],116.3
amino,Nc1nc(Br)c[nH]1,Nc1nc(Br)[c][nH]1 + [H],118.7
tert-butyl,CC(C)(C)c1nc(Br)c[nH]1,CC(C)(C)c1nc(Br)[c][nH]1 + [H],121.6
ethyl,CCc1nc(Br)c[nH]1,CCc1nc(Br)[c][nH]1 + [H],121.8
aminomethyl,NCc1nc(Br)c[nH]1,NCc1nc(Br)[c][nH]1 + [H],121.8
isopropyl,CC(C)c1nc(Br)c[nH]1,CC(C)c1nc(Br)[c][nH]1 + [H],121.9
benzyl,Brc1c[nH]c(Cc2ccccc2)n1,Brc1[c][nH]c(Cc2ccccc2)n1 + [H],121.9
phenyl,Brc1c[nH]c(-c2ccccc2)n1,Brc1[c][nH]c(-c2ccccc2)n1 + [H],122.0
methylthio,CSc1nc(Br)c[nH]1,CSc1nc(Br)[c][nH]1 + [H],122.1
hydroxymethyl,OCc1nc(Br)c[nH]1,OCc1nc(Br)[c][nH]1 + [H],122.1
H,Brc1c[nH]cn1,Brc1[c][nH]cn1 + [H],122.1
methoxycarbonyl,COC(=O)c1nc(Br)c[nH]1,COC(=O)c1nc(Br)[c][nH]1 + [H],122.1
chloro,Clc1nc(Br)c[nH]1,Clc1nc(Br)[c][nH]1 + [H],122.2
methoxy,COc1nc(Br)c[nH]1,COc1nc(Br)[c][nH]1 + [H],122.2
carbamoyl,NC(=O)c1nc(Br)c[nH]1,NC(=O)c1nc(Br)[c][nH]1 + [H],122.4
hydroxy,Oc1nc(Br)c[nH]1,Oc1nc(Br)[c][nH]1 + [H],122.4
nitro,O=[N+]([O-])c1nc(Br)c[nH]1,O=[N+]([O-])c1nc(Br)[c][nH]1 + [H],122.5
fluoro,Fc1nc(Br)c[nH]1,Fc1nc(Br)[c][nH]1 + [H],122.5
methylsulfonyl,CS(=O)(=O)c1nc(Br)c[nH]1,CS(=O)(=O)c1nc(Br)[c][nH]1 + [H],122.6
trifluoromethyl,FC(F)(F)c1nc(Br)c[nH]1,FC(F)(F)c1nc(Br)[c][nH]1 + [H],122.6